## Isomers, computed (isolated molecules, 298.15 K)

### C7H17NP2 (±0.2 kcal/mol)

isomer	enthalpy above the lowest of these (kcal/mol)
C/N=C(/CP(C)C)P(C)C	0.0
C/N=C(\CP(C)C)P(C)C	0.1

### C13H15BN2O4 (±0.3 kcal/mol)

isomer	enthalpy above the lowest of these (kcal/mol)
O=C[C@@]1(B(O)O)c2nnccc2[C@@H]2CCCC[C@@]21C=O	0.0
O=C[C@]1(B(O)O)c2nnccc2[C@@H]2CCCC[C@@]21C=O	0.6
O=C[C@]1(B(O)O)c2nnccc2[C@H]2CCCC[C@@]21C=O	3.7
O=C[C@@]1(B(O)O)c2nnccc2[C@H]2CCCC[C@@]21C=O	5.9

### C7H8F2O (±0.5 kcal/mol)

isomer	enthalpy above the lowest of these (kcal/mol)
C=CCCC(=C=O)C(F)F	0.0
CC(=O)CC#CCC(F)F	1.8
O=C=C(CC1CC1)C(F)F	5.7
C=C(/C=C/C(F)F)[C@H]1CO1	17.0

### C14H20ClN5O4 (±0.3 kcal/mol)

isomer	enthalpy above the lowest of these (kcal/mol)
C[C@]1(Cl)C[C@@H]2C[C@H]([C@@H](/C=N/O)C(=O)n3cnnn3)CC[C@]2(CO)O1	0.0
C[C@]1(Cl)C[C@@H]2C[C@H]([C@H](/C=N/O)C(=O)n3cnnn3)CC[C@@]2(CO)O1	3.9
C[C@]1(Cl)C[C@@H]2C[C@H]([C@@H](/C=N/O)C(=O)n3cnnn3)CC[C@@]2(CO)O1	4.0
C[C@]1(Cl)C[C@H]2C[C@H]([C@@H](/C=N\O)C(=O)n3cnnn3)CC[C@]2(CO)O1	5.5

### C10H16O4S (±0.7 kcal/mol)

isomer	enthalpy above the lowest of these (kcal/mol)
C=C[C@H](OC(=O)CS(C)(=O)=O)C1CCC1	0.0
C=C[C@H](OC(=O)CC1CCC1)S(C)(=O)=O	1.8
C=C[C@]1(C(=C)CO)OCC[C@H]1S(C)(=O)=O	12.0

### C7H13NO2Si (±0.5 kcal/mol)

isomer	enthalpy above the lowest of these (kcal/mol)
C[Si](C)(C)[C@H]1CC(=O)NC1=O	0.0
C[Si](C)(C)[C@H](C#N)CC(=O)O	16.0
C[Si](C)(C)COC(=O)CC#N	32.9
C[Si](C)(C)[C@](O)(C#N)CC=O	43.9
C[Si](C)(C)[C@H]1NC(=O)[C@@H]1C=O	44.9
C[C@H](C[SiH3])OC(=O)CCC#N	52.3
CN(C)CO[SiH2]c1ccco1	56.6
C[Si](C)(C)c1cc(CO)on1	64.0
COc1cc([Si](C)(C)C)on1	68.2
O=C(CC1CCC1)O/N=C\[SiH3]	112.1
C=C(/C=C/[Si](C)(C)C)[N+](=O)[O-]	113.7
C[Si](C)(C)[C@H]1[C@H]2[C@@H]1[C@@H]2[N+](=O)[O-]	138.5

### C4H6ClF3OS (±0.5 kcal/mol)

isomer	enthalpy above the lowest of these (kcal/mol)
FC(F)(F)OCC[C@H](S)Cl	0.0
C[S@](=O)[C@H](Cl)CC(F)(F)F	14.2

### C12H16S2 (±0.6 kcal/mol)

isomer	enthalpy above the lowest of these (kcal/mol)
CC(C)(C)c1cc2c(cc1S)CCS2	0.0
c1ccc(SC[C@H]2CCCSC2)cc1	2.2
C=C(C)CSSCc1ccc(C)cc1	7.7
Cc1ccc(CSSCC2CC2)cc1	17.5
c1ccc(CCSSCC2CC2)cc1	21.1
C=C[C@H](S/C=C\C(C)C)c1cccs1	36.9